Calculated heats of reaction (isolated molecules, 298.15 K, ±4 kJ/mol)

reaction: reaction enthalpy (kJ/mol) | Gibbs energy of reaction (kJ/mol)
NCC(N)C(=O)NCS + chlorine, ClCl → NCC(N)C(=O)NC(S)Cl + hydrogen chloride, Cl: -111.5 | -109.5
NCC(N)C(=O)NCS + methane, C → CC(N)CN + O=CNCS: 50.9 | 40.7
NCc1cccc(C=CCC2CC2)c1 + hydrogen bromide, Br → NCc1cccc(CC(Br)CC2CC2)c1: -68.5 | -20.1
NCc1cccc(C=CCC2CC2)c1 + hydrogen, [H][H] → CCCCC=Cc1cccc(CN)c1: -151.2 | -118.2
CS(=O)CC(=O)CC(O)c1ccccc1 + nitric acid, O[N+](=O)[O-] → CS(=O)CC(=O)CC(O)c1ccc([N+](=O)[O-])cc1 + water, O: -126.5 | -121.4
CS(=O)CC(=O)CC(O)c1ccccc1 + chlorine, ClCl → CS(=O)CC(=O)CC(O)c1cccc(Cl)c1 + hydrogen chloride, Cl: -112.9 | -111.3
Oc1ccccc1OCC1CCC2OC2CC1 + chlorine, ClCl → Oc1cc(Cl)ccc1OCC1CCC2OC2CC1 + hydrogen chloride, Cl: -118.8 | -115.1
Oc1ccccc1OCC1CCC2OC2CC1 + water, O → Oc1ccccc1OCC1CCC(O)C(O)CC1: -82.6 | -36.6